Conformers (computed, gas phase, atoms numbered as in the SMILES, hydrogens last, machine-learned potential, ±0.4 kJ/mol):

CC(=O)[C@]1(Br)COCC[C@H](SC[C@H]2CCCC[C@H](NO)C2)C1:

{"conformer": "1", "shape": "C1-C2-C4-Br5 -74°; C9-C10-S11-C12 164°; C10-S11-C12-C13 162°; S11-C12-C13-C14 159°; C17-C18-N19-O20 178°", "relative_energy_kj_per_mol": 0.00}
{"conformer": "2", "shape": "C1-C2-C4-Br5 -71°; C9-C10-S11-C12 70°; C10-S11-C12-C13 93°; S11-C12-C13-C14 159°; C17-C18-N19-O20 159°; hydrogen bond O20-H···O7 2.18 Å", "relative_energy_kj_per_mol": 0.69}
{"conformer": "3", "shape": "C1-C2-C4-Br5 52°; C9-C10-S11-C12 162°; C10-S11-C12-C13 -68°; S11-C12-C13-C14 179°; C17-C18-N19-O20 77°", "relative_energy_kj_per_mol": 8.08}
{"conformer": "4", "shape": "C1-C2-C4-Br5 -75°; C9-C10-S11-C12 163°; C10-S11-C12-C13 175°; S11-C12-C13-C14 173°; C17-C18-N19-O20 -178°", "relative_energy_kj_per_mol": 10.46}
{"conformer": "5", "shape": "C1-C2-C4-Br5 53°; C9-C10-S11-C12 161°; C10-S11-C12-C13 -175°; S11-C12-C13-C14 71°; C17-C18-N19-O20 77°", "relative_energy_kj_per_mol": 14.13}

CC(=O)[C@]1(Br)COCC[C@H](SC[C@H]2CCCC[C@@H](NO)C2)C1:

{"conformer": "1", "shape": "C1-C2-C4-Br5 65°; C9-C10-S11-C12 176°; C10-S11-C12-C13 -49°; S11-C12-C13-C14 174°; C17-C18-N19-O20 -72°", "relative_energy_kj_per_mol": 0.00}
{"conformer": "2", "shape": "C1-C2-C4-Br5 69°; C9-C10-S11-C12 -57°; C10-S11-C12-C13 -155°; S11-C12-C13-C14 178°; C17-C18-N19-O20 -165°", "relative_energy_kj_per_mol": 0.57}
{"conformer": "3", "shape": "C1-C2-C4-Br5 71°; C9-C10-S11-C12 -77°; C10-S11-C12-C13 70°; S11-C12-C13-C14 64°; C17-C18-N19-O20 -163°", "relative_energy_kj_per_mol": 1.90}
{"conformer": "4", "shape": "C1-C2-C4-Br5 -51°; C9-C10-S11-C12 162°; C10-S11-C12-C13 -72°; S11-C12-C13-C14 169°; C17-C18-N19-O20 53°", "relative_energy_kj_per_mol": 3.22}
{"conformer": "5", "shape": "C1-C2-C4-Br5 68°; C9-C10-S11-C12 76°; C10-S11-C12-C13 179°; S11-C12-C13-C14 -61°; C17-C18-N19-O20 -74°", "relative_energy_kj_per_mol": 7.30}

CC(=O)[C@]1(Br)COCC[C@@H](SC[C@H]2CCCC[C@H](NO)C2)C1:

{"conformer": "1", "shape": "C1-C2-C4-Br5 -53°; C9-C10-S11-C12 -174°; C10-S11-C12-C13 95°; S11-C12-C13-C14 163°; C17-C18-N19-O20 52°; hydrogen bond O20-H···O3 1.96 Å", "relative_energy_kj_per_mol": 0.00}
{"conformer": "2", "shape": "C1-C2-C4-Br5 73°; C9-C10-S11-C12 -75°; C10-S11-C12-C13 178°; S11-C12-C13-C14 169°; C17-C18-N19-O20 74°", "relative_energy_kj_per_mol": 8.75}
{"conformer": "3", "shape": "C1-C2-C4-Br5 59°; C9-C10-S11-C12 -167°; C10-S11-C12-C13 -178°; S11-C12-C13-C14 166°; C17-C18-N19-O20 56°", "relative_energy_kj_per_mol": 12.43}
{"conformer": "4", "shape": "C1-C2-C4-Br5 57°; C9-C10-S11-C12 -166°; C10-S11-C12-C13 -177°; S11-C12-C13-C14 70°; C17-C18-N19-O20 159°", "relative_energy_kj_per_mol": 12.64}
{"conformer": "5", "shape": "C1-C2-C4-Br5 -75°; C9-C10-S11-C12 -59°; C10-S11-C12-C13 -55°; S11-C12-C13-C14 178°; C17-C18-N19-O20 -72°", "relative_energy_kj_per_mol": 12.66}

CC(=O)[C@]1(Br)O[C@H](CNN)CN1C:

{"conformer": "1", "shape": "C1-C2-C4-Br5 80°; O6-C7-C8-N9 62°; C7-C8-N9-N10 -179°; C8-N9-N10-H21 -155°", "relative_energy_kj_per_mol": 0.00}
{"conformer": "2", "shape": "C1-C2-C4-Br5 80°; O6-C7-C8-N9 174°; C7-C8-N9-N10 -180°; C8-N9-N10-H21 32°", "relative_energy_kj_per_mol": 1.04}
{"conformer": "3", "shape": "C1-C2-C4-Br5 81°; O6-C7-C8-N9 63°; C7-C8-N9-N10 175°; C8-N9-N10-H21 86°", "relative_energy_kj_per_mol": 7.33}
{"conformer": "4", "shape": "C1-C2-C4-Br5 82°; O6-C7-C8-N9 -56°; C7-C8-N9-N10 -175°; C8-N9-N10-H21 -154°", "relative_energy_kj_per_mol": 7.70}
{"conformer": "5", "shape": "C1-C2-C4-Br5 81°; O6-C7-C8-N9 62°; C7-C8-N9-N10 178°; C8-N9-N10-H21 -87°", "relative_energy_kj_per_mol": 8.76}